# Calculated conformers (isolated molecules, atoms numbered as in the SMILES, hydrogens last, from a machine-learned potential, ±0.004 eV)

## COC[C@H]1C[C@H]1/C=C\B(O)O

conformer: shape, ΔE (eV)
- 1: C1-O2-C3-C4 173°; O2-C3-C4-C5 -152°; C5-C6-C7-C8 166°; C7-C8-B9-O10 135°; C8-B9-O10-H23 178°; hydrogen bond O11-H···O2 1.83 Å, 0.000
- 2: C1-O2-C3-C4 174°; O2-C3-C4-C5 -152°; C5-C6-C7-C8 166°; C7-C8-B9-O10 131°; C8-B9-O10-H23 -3°; hydrogen bond O11-H···O2 1.84 Å, 0.083

## COC[C@H]1C[C@@H]1/C=C/B(O)O

- 1: C1-O2-C3-C4 -180°; O2-C3-C4-C5 -153°; C5-C6-C7-C8 146°; C7-C8-B9-O10 180°; C8-B9-O10-H23 0°, 0.000
- 2: C1-O2-C3-C4 -63°; O2-C3-C4-C5 -138°; C5-C6-C7-C8 149°; C7-C8-B9-O10 0°; C8-B9-O10-H23 -180°, 0.020
- 3: C1-O2-C3-C4 -179°; O2-C3-C4-C5 -154°; C5-C6-C7-C8 -86°; C7-C8-B9-O10 178°; C8-B9-O10-H23 -1°, 0.072
- 4: C1-O2-C3-C4 -67°; O2-C3-C4-C5 93°; C5-C6-C7-C8 145°; C7-C8-B9-O10 -1°; C8-B9-O10-H23 179°, 0.132

## COC[C@H]1C[C@H]1/C=C\Br

- 1: C1-O2-C3-C4 -177°; O2-C3-C4-C5 -17°; C5-C6-C7-C8 -154°, 0.000
- 2: C1-O2-C3-C4 70°; O2-C3-C4-C5 -168°; C5-C6-C7-C8 -161°, 0.006
- 3: C1-O2-C3-C4 179°; O2-C3-C4-C5 87°; C5-C6-C7-C8 -153°, 0.015
- 4: C1-O2-C3-C4 -176°; O2-C3-C4-C5 -149°; C5-C6-C7-C8 -71°, 0.032